Proton affinities (calculated, isolated molecules, 298.15 K, from a machine-learned potential, ±1.7 kJ/mol)

**OCO**

| ion formed | atom | proton affinity (kJ/mol) |
| --- | --- | --- |
| OC[OH2+] | O | 753.7 |

**OCS**

| ion formed | atom | proton affinity (kJ/mol) |
| --- | --- | --- |
| OC[SH2+] | S | 766.9 |
| [OH2+]CS | O | 752.2 |

**OC[SiH3]**

| ion formed | atom | proton affinity (kJ/mol) |
| --- | --- | --- |
| [OH2+]C[SiH3] | O | 767.6 |

**C#CCCOB(O)O**

| ion formed | atom | proton affinity (kJ/mol) |
| --- | --- | --- |
| C#CCC[OH+]B(O)O | O | 809.4 |
| C#CCCOB(O)[OH2+] | O | 779.8 |

**C#CCOB(O)O**

| ion formed | atom | proton affinity (kJ/mol) |
| --- | --- | --- |
| C#CC[OH+]B(O)O | O | 783.5 |
| C#CCOB(O)[OH2+] | O | 774.6 |

**C=CCCOB(O)O**

| ion formed | atom | proton affinity (kJ/mol) |
| --- | --- | --- |
| C=CCC[OH+]B(O)O | O | 824.2 |
| C=CCCOB(O)[OH2+] | O | 777.8 |